Isomers (calculated, isolated molecules, 298.15 K)

**C12H17NO2 (±0.03 eV)**

isomer,relative enthalpy (eV)
COC(=O)NCc1ccc(C(C)C)cc1,0.000
CC(=O)OC[C@H](CN)c1ccc(C)cc1,0.250
COC(=O)CNc1cccc(C(C)C)c1,0.435
COC/N=C(\CCc1ccccc1)OC,1.667

**C16H13F3N4S (±0.015 eV)**

isomer,relative enthalpy (eV)
C=Cc1cnnc([C@](C)(C#N)[C@H](c2ccccc2S)C(F)(F)F)n1,0.000
C=Cc1cnnc([C@](C)(C#N)[C@@H](c2ccccc2S)C(F)(F)F)n1,0.027

**C12H16FNO (±0.011 eV)**

isomer,relative enthalpy (eV)
COc1ccc(CN(C)/C=C/CF)cc1,0.000
COc1ccc(CN(C)/C=C\CF)cc1,0.172

**C7H10O4 (±0.009 eV)**

isomer,relative enthalpy (eV)
O=C[C@H](O)/C=C/C(=O)CCO,0.000
O=C[C@H](O)/C=C\C(=O)CCO,0.003

**C9H7N3O5 (±0.012 eV)**

isomer,relative enthalpy (eV)
O=C(Cc1ccc([N+](=O)[O-])cc1)/N=C\[N+](=O)[O-],0.000
O=C(Cc1ccc([N+](=O)[O-])cc1)/N=C/[N+](=O)[O-],0.083

**C7H6F3NO (±0.01 eV)**

isomer,relative enthalpy (eV)
FC(F)(F)/C=N/Cc1ccco1,0.000
FC(F)(F)/C=N\Cc1ccco1,0.160

**C10H16O (±0.009 eV)**

isomer,relative enthalpy (eV)
C1CC[C@]23CC[C@H]2OC[C@@H]3C1,0.000
C1CC[C@]23CC[C@H]2OC[C@H]3C1,0.106
C1CC[C@]23CC[C@@H]2OC[C@@H]3C1,1.298
C1CC[C@]23CC[C@@H]2OC[C@H]3C1,2.538

**C4H8ClN (±0.013 eV)**

isomer,relative enthalpy (eV)
C/N=C(\C)CCl,0.000
NC/C=C/CCl,0.191